Bond lengths and angles (computed, gas phase, atoms numbered as in the SMILES, hydrogens last)

C[Si](C)(C)[C@@H](C=O)/C=C/OC(F)(F)F:

| bond | length (Å) |
| --- | --- |
| C1-Si2 | 1.859 |
| Si2-C3 | 1.863 |
| Si2-C4 | 1.866 |
| Si2-C5 | 1.926 |
| C5-C6 | 1.487 |
| C6=O7 | 1.211 |
| C5-C8 | 1.494 |
| C8=C9 | 1.329 |
| C9-O10 | 1.395 |
| O10-C11 | 1.343 |
| C11-F12 | 1.336 |
| C11-F13 | 1.334 |
| C11-F14 | 1.319 |

| angle | value (degrees) |
| --- | --- |
| C1-Si2-C3 | 111.4 |
| C1-Si2-C4 | 111.0 |
| C1-Si2-C5 | 108.1 |
| C3-Si2-C4 | 110.5 |
| C3-Si2-C5 | 107.2 |
| C4-Si2-C5 | 108.5 |
| Si2-C5-C6 | 107.1 |
| Si2-C5-C8 | 108.6 |
| C6-C5-C8 | 117.6 |
| C5-C6-O7 | 125.5 |
| C5-C8-C9 | 126.3 |
| C8-C9-O10 | 117.8 |
| C9-O10-C11 | 115.0 |
| O10-C11-F12 | 112.2 |

C[Si](C)(C)/C=C\F:

| bond | length (Å) |
| --- | --- |
| C1-Si2 | 1.866 |
| Si2-C3 | 1.865 |
| Si2-C4 | 1.865 |
| Si2-C5 | 1.872 |
| C5=C6 | 1.325 |
| C6-F7 | 1.351 |

| angle | value (degrees) |
| --- | --- |
| C1-Si2-C3 | 110.4 |
| C1-Si2-C4 | 110.3 |
| C1-Si2-C5 | 107.2 |
| C3-Si2-C4 | 110.0 |
| C3-Si2-C5 | 109.4 |
| C4-Si2-C5 | 109.5 |
| Si2-C5-C6 | 124.6 |
| C5-C6-F7 | 121.2 |

CC(=O)C[P@@H][Si](C)(C)C:

| bond | length (Å) |
| --- | --- |
| C1-C2 | 1.507 |
| C2=O3 | 1.215 |
| C2-C4 | 1.503 |
| C4-P5 | 1.872 |
| P5-Si6 | 2.267 |
| Si6-C7 | 1.869 |
| Si6-C8 | 1.870 |
| Si6-C9 | 1.864 |

| angle | value (degrees) |
| --- | --- |
| C1-C2-O3 | 121.7 |
| C1-C2-C4 | 117.1 |
| O3-C2-C4 | 121.2 |
| C2-C4-P5 | 114.6 |
| C4-P5-Si6 | 105.1 |
| P5-Si6-C7 | 114.4 |
| P5-Si6-C8 | 103.4 |
| P5-Si6-C9 | 107.8 |
| C7-Si6-C8 | 108.9 |
| C7-Si6-C9 | 111.1 |
| C8-Si6-C9 | 111.0 |